Conformers of CC(C)C(=O)/C=C\[C@@H](O)C1CC1, calculated (gas phase, atoms numbered as in the SMILES, hydrogens last, ±0.004 eV)

{"conformer": "1", "shape": "C1-C2-C4-O5 112°; C2-C4-C6-C7 160°; C6-C7-C8-O9 73°; C7-C8-O9-H23 -70°; C7-C8-C10-C11 153°; hydrogen bond O9-H···O5 1.99 Å", "relative_energy_ev": 0.000}
{"conformer": "2", "shape": "C1-C2-C4-O5 20°; C2-C4-C6-C7 163°; C6-C7-C8-O9 71°; C7-C8-O9-H23 -69°; C7-C8-C10-C11 152°; hydrogen bond O9-H···O5 1.97 Å", "relative_energy_ev": 0.007}
{"conformer": "3", "shape": "C1-C2-C4-O5 22°; C2-C4-C6-C7 167°; C6-C7-C8-O9 69°; C7-C8-O9-H23 -70°; C7-C8-C10-C11 154°; hydrogen bond O9-H···O5 1.96 Å", "relative_energy_ev": 0.008}
{"conformer": "4", "shape": "C1-C2-C4-O5 -104°; C2-C4-C6-C7 -175°; C6-C7-C8-O9 -48°; C7-C8-O9-H23 62°; C7-C8-C10-C11 153°; hydrogen bond O9-H···O5 1.82 Å", "relative_energy_ev": 0.040}
{"conformer": "5", "shape": "C1-C2-C4-O5 -21°; C2-C4-C6-C7 -163°; C6-C7-C8-O9 139°; C7-C8-O9-H23 168°; C7-C8-C10-C11 161°", "relative_energy_ev": 0.047}